Calculated tautomers (gas phase, 298.15 K, from a machine-learned potential, ±0.5 kcal/mol)

tautomer A: tautomer B | ΔH (A to B) (kcal/mol) | ΔG (A to B) (kcal/mol)
- CNc1ccc(F)c2cnnnc12: CN=c1ccc(F)c2cn[nH]nc1-2 | 21.3 | 21.3
- CCc1cnc(CC)cn1: CC=C1C=NC(CC)=CN1 | 20.8 | 20.4